Effects of one substituent (calculated, isolated molecules):

Length of the C-C bond

substituent: molecule, length of the C-C bond (Å)
ethyl: CCCC(=O)NCNC(C)=O, 1.511
fluoro: CC(=O)NCNC(=O)CF, 1.512
phenyl: CC(=O)NCNC(=O)Cc1ccccc1, 1.516
nitrosooxy: CC(=O)NCNC(=O)CON=O, 1.516
hydroxy: CC(=O)NCNC(=O)CO, 1.518
methylthio: CSCC(=O)NCNC(C)=O, 1.520
dimethoxyphosphoryl: COP(=O)(CC(=O)NCNC(C)=O)OC, 1.520
trifluoromethyl: CC(=O)NCNC(=O)CC(F)(F)F, 1.521
carboxy: CC(=O)NCNC(=O)CC(=O)O, 1.522
ethynyl: C#CCC(=O)NCNC(C)=O, 1.524
acetamido: CC(=O)NCNC(=O)CNC(C)=O, 1.525
cyano: CC(=O)NCNC(=O)CC#N, 1.526

Length of the C:C bond

substituent: molecule, length of the C:C bond (Å)
acetamido: CC(=O)Nc1nc(C#N)co1, 1.350
amino: N#Cc1coc(N)n1, 1.350
hydroxy: N#Cc1coc(O)n1, 1.351
mercapto: N#Cc1coc(S)n1, 1.352
fluoro: N#Cc1coc(F)n1, 1.352
tert-butyl: CC(C)(C)c1nc(C#N)co1, 1.353
acetoxy: CC(=O)Oc1nc(C#N)co1, 1.354
vinyl: C=Cc1nc(C#N)co1, 1.355
methylsulfonyl: CS(=O)(=O)c1nc(C#N)co1, 1.355
cyano: N#Cc1coc(C#N)n1, 1.357
acetyl: CC(=O)c1nc(C#N)co1, 1.358
methoxycarbonyl: COC(=O)c1nc(C#N)co1, 1.358

Length of the C=S bond

substituent: molecule, length of the C=S bond (Å)
H: C#CCC=S, 1.611
methoxycarbonyl: C#CCC(=S)C(=O)OC, 1.613
acetyl: C#CCC(=S)C(C)=O, 1.617
ethynyl: C#CCC(=S)C#C, 1.625
trimethylsilyl: C#CCC(=S)[Si](C)(C)C, 1.626
methoxy: C#CCC(=S)OC, 1.627